Reaction enthalpies from bond strengths, calculated (isolated molecules, 298.15 K, bond dissociation enthalpies in kJ/mol, ±2 kJ/mol):

Fc1nsnc1F + hydrogen chloride, Cl → Fc1nsnc1Cl + hydrogen fluoride, F; broken C-F in Fc1nsnc1F 521.8, Cl-H in hydrogen chloride, Cl 431.1; formed C-Cl in Fc1nsnc1Cl 399.3, F-H in hydrogen fluoride, F 570.3; ΔH 952.9 - 969.6 = -16.7 kJ/mol

C=CCC(=O)OOC + hydrogen bromide, Br → COOC(=O)CBr + ethylene, C=C; broken C-C in C=CCC(=O)OOC 404.6, Br-H in hydrogen bromide, Br 364.7; formed C-Br in COOC(=O)CBr 262.9, C-H in ethylene, C=C 462.1; ΔH 769.3 - 725.0 = 44.3 kJ/mol

CNc1ccccc1S + ammonia, N → NS + CNc1ccccc1; broken S-C in CNc1ccccc1S 376.8, N-H in ammonia, N 448.6; formed S-N in NS 278.6, C-H in CNc1ccccc1 471.3; ΔH 825.4 - 749.9 = 75.5 kJ/mol

CC(=O)c1csc(S)n1 + hydrogen, [H][H] → hydrogen sulfide, S + CC(=O)c1cscn1; broken S-C in CC(=O)c1csc(S)n1 363.6, H-H in hydrogen, [H][H] 435.4; formed S-H in hydrogen sulfide, S 380.5, C-H in CC(=O)c1cscn1 468.2; ΔH 799.0 - 848.7 = -49.7 kJ/mol